Calculated positions (nm), relaxed positions (nm), forces (kJ/mol/nm, ±9) and work on the way back, half of force times distance (kJ/mol), distorted molecules. Atoms in the order of the SMILES, hydrogens last

# O=C(O)[C@@H](CF)NC1CC1

atom x y z x0 y0 z0 Fx Fy Fz work
O1 -0.0504 0.0367 -0.2397 -0.0477 0.0366 -0.2394 52 -36 -168 0.0
C2 -0.0001 0.1101 -0.1601 0.0006 0.1116 -0.1591 531 1208 297 1.2
O3 0.0721 0.2234 -0.1937 0.0711 0.2213 -0.1937 -559 -1017 291 1.3
C4 -0.0074 0.0998 -0.0084 -0.0098 0.0974 -0.0077 -1377 -604 -486 2.2
C5 -0.0950 0.2128 0.0460 -0.0921 0.2119 0.0479 1471 -78 416 2.6
F6 -0.2201 0.2075 -0.0047 -0.2195 0.2067 -0.0073 -852 -166 -560 0.5
N7 -0.0632 -0.0259 0.0354 -0.0646 -0.0291 0.0347 -922 -1087 -459 2.5
C8 0.0209 -0.1403 0.0069 0.0209 -0.1413 0.0070 392 -38 459 0.0
C9 0.0070 -0.2600 0.0951 0.0066 -0.2598 0.0971 -803 586 1641 1.9
C10 0.1285 -0.1693 0.1112 0.1272 -0.1704 0.1087 -577 -1622 -2490 4.4
H11 0.0700 0.2252 -0.2893 0.0709 0.2249 -0.2902 84 172 -503 0.2
H12 0.0930 0.1072 0.0287 0.0911 0.1075 0.0330 458 266 357 0.4
H13 -0.0495 0.3073 0.0210 -0.0487 0.3083 0.0225 -18 415 -96 0.1
H14 -0.1014 0.2015 0.1533 -0.1019 0.2005 0.1555 3 -33 265 0.3
H15 -0.1566 -0.0444 -0.0081 -0.1548 -0.0426 -0.0091 1113 559 473 1.3
H16 0.0466 -0.1622 -0.0963 0.0452 -0.1610 -0.0968 -32 183 -24 0.1
H17 0.0200 -0.3589 0.0562 0.0197 -0.3579 0.0542 137 -153 -309 0.2
H18 -0.0694 -0.2552 0.1778 -0.0678 -0.2519 0.1747 892 83 -1042 2.5
H19 0.1311 -0.1055 0.1910 0.1312 -0.1048 0.1944 32 1320 1843 3.6
H20 0.2230 -0.2065 0.0742 0.2222 -0.2079 0.0739 -25 39 96 0.0

Sum of the work: 25.5 kJ/mol. Energy above the relaxed shape: 25.1 kJ/mol

# FC1=C[C@@H](C(F)F)C1

atom x y z x0 y0 z0 Fx Fy Fz work
F1 -0.0220 -0.0437 0.2860 -0.0222 -0.0435 0.2893 -230 -109 2043 3.4
C2 -0.0112 -0.0451 0.1589 -0.0105 -0.0419 0.1575 -222 244 -2959 2.4
C3 -0.0875 -0.0893 0.0558 -0.0869 -0.0878 0.0584 11 80 1604 2.1
C4 0.0120 -0.0391 -0.0421 0.0132 -0.0383 -0.0448 121 380 -2096 3.1
C5 -0.0362 0.0753 -0.1332 -0.0372 0.0714 -0.1337 -648 -2110 607 4.3
F6 0.0644 0.1183 -0.2067 0.0643 0.1211 -0.2094 1002 683 -735 1.9
F7 -0.1302 0.0247 -0.2204 -0.1304 0.0226 -0.2198 123 327 325 -0.3
C8 0.0986 0.0131 0.0720 0.1007 0.0131 0.0742 332 -452 1280 1.8
H9 -0.1822 -0.1397 0.0483 -0.1810 -0.1396 0.0507 -6 -60 -99 -0.1
H10 0.0597 -0.1167 -0.1056 0.0607 -0.1151 -0.1057 -223 513 267 0.3
H11 -0.0800 0.1564 -0.0772 -0.0821 0.1541 -0.0786 -235 350 82 -0.2
H12 0.1936 -0.0383 0.0865 0.1967 -0.0369 0.0841 57 100 -227 0.4
H13 0.1142 0.1205 0.0785 0.1148 0.1211 0.0778 -82 54 -90 0.0

Sum of the work: 19.1 kJ/mol. Energy above the relaxed shape: 18.8 kJ/mol

# CC(=O)CC=C=COC(F)(F)F

atom x y z x0 y0 z0 Fx Fy Fz work
C1 -0.2244 0.0639 -0.0849 -0.2273 0.0646 -0.0838 -1738 -1887 1249 2.5
C2 -0.2072 0.0596 0.0651 -0.2083 0.0651 0.0651 -887 1127 1092 3.6
O3 -0.2926 0.0186 0.1433 -0.2897 0.0197 0.1422 1185 185 -1031 2.4
C4 -0.0778 0.1268 0.1207 -0.0769 0.1222 0.1173 63 -218 -2313 4.5
C5 0.0117 0.0145 0.1518 0.0149 0.0078 0.1511 1250 -679 -308 4.4
C6 0.1277 -0.0101 0.0947 0.1317 -0.0111 0.0955 1058 -102 -625 1.9
C7 0.2485 -0.0257 0.0410 0.2503 -0.0261 0.0434 -1167 285 761 -0.2
O8 0.2845 -0.0920 -0.0766 0.2823 -0.0959 -0.0731 1195 1024 846 -1.8
C9 0.1872 -0.1417 -0.1451 0.1820 -0.1506 -0.1447 -1311 -4416 61 23.1
F10 0.0955 -0.0605 -0.1810 0.0954 -0.0590 -0.1891 -1306 1961 -933 5.3
F11 0.2317 -0.2093 -0.2496 0.2362 -0.2102 -0.2491 695 667 -578 1.1
F12 0.1213 -0.2403 -0.0741 0.1125 -0.2406 -0.0758 116 446 292 -0.8
H13 -0.1452 0.0059 -0.1266 -0.1420 0.0162 -0.1314 659 -35 -667 2.5
H14 -0.3215 0.0121 -0.1061 -0.3194 0.0134 -0.1098 840 533 -7 1.2
H15 -0.2287 0.1646 -0.1172 -0.2302 0.1674 -0.1203 247 875 -468 1.8
H16 -0.1011 0.1738 0.2124 -0.0996 0.1785 0.2079 -386 909 702 0.3
H17 -0.0288 0.1922 0.0418 -0.0299 0.1876 0.0442 -761 -496 1141 2.9
H18 -0.0277 -0.0548 0.2229 -0.0221 -0.0635 0.2240 -68 -477 421 2.1
H19 0.3382 0.0102 0.0852 0.3403 0.0146 0.0865 318 298 364 1.2

Sum of the work: 58.0 kJ/mol. Energy above the relaxed shape: 58.0 kJ/mol

# O=CC(=O)CC(=O)C(=O)O

atom x y z x0 y0 z0 Fx Fy Fz work
O1 -0.0778 -0.1279 -0.1303 -0.0758 -0.1288 -0.1314 -1528 787 -998 -1.3
C2 0.0026 -0.1858 -0.0661 0.0092 -0.1833 -0.0656 1434 242 1466 5.4
C3 0.0435 -0.1398 0.0726 0.0457 -0.1329 0.0732 -865 950 553 2.5
O4 0.1241 -0.1972 0.1409 0.1247 -0.1947 0.1399 22 -244 -348 -0.1
C5 -0.0361 -0.0189 0.1235 -0.0298 -0.0115 0.1235 3965 1735 -140 18.9
C6 -0.0579 0.0962 0.0293 -0.0585 0.0951 0.0213 3568 -3940 -477 3.0
O7 -0.1553 0.1547 0.0146 -0.1602 0.1600 0.0164 -5389 3264 27 21.9
C8 0.0503 0.1264 -0.0700 0.0551 0.1286 -0.0760 5944 -1459 -392 13.8
O9 0.1647 0.0638 -0.0698 0.1598 0.0698 -0.0738 -5003 2516 -24 19.9
O10 0.0274 0.2293 -0.1512 0.0258 0.2271 -0.1594 2569 -1386 -79 -0.2
H11 0.0628 -0.2653 -0.0990 0.0639 -0.2728 -0.0986 664 -1581 -844 6.1
H12 -0.1213 -0.0468 0.1701 -0.1251 -0.0435 0.1656 -2837 -862 1105 1.5
H13 0.0283 0.0274 0.2023 0.0304 0.0320 0.2034 -269 -549 -305 -1.7
H14 -0.0613 0.2555 -0.1488 -0.0649 0.2549 -0.1386 -2277 527 457 6.3

Sum of the work: 95.9 kJ/mol. Energy above the relaxed shape: 100.5 kJ/mol

# CC(=O)NC[C@@H](N)C1CC1

atom x y z x0 y0 z0 Fx Fy Fz work
C1 0.3858 0.0201 -0.0713 0.3776 0.0166 -0.0636 -3646 833 5542 34.8
C2 0.2299 0.0467 -0.0677 0.2296 0.0429 -0.0772 -958 -1014 -6393 32.4
O3 0.1820 0.0334 -0.1962 0.1720 0.0354 -0.1844 835 994 6682 36.2
N4 0.1570 0.0766 0.0508 0.1641 0.0732 0.0379 2725 -2909 -9023 72.8
C5 0.0250 0.0990 0.0412 0.0214 0.0987 0.0391 -4536 -166 -592 8.8
C6 -0.0713 -0.0269 0.0506 -0.0614 -0.0291 0.0400 9732 -2134 -4159 72.6
N7 -0.0205 -0.1156 0.1507 -0.0277 -0.1067 0.1596 -5899 2702 1913 41.8
C8 -0.2017 -0.0104 0.0264 -0.2077 0.0044 0.0418 -7106 6964 6813 125.3
C9 -0.3068 -0.0874 -0.0244 -0.3054 -0.0931 -0.0179 -3240 -5832 473 15.9
C10 -0.2765 0.0300 -0.0964 -0.2757 0.0368 -0.0879 275 3507 -2427 1.7
H11 0.3954 -0.0849 -0.0670 0.3948 -0.0905 -0.0736 435 -1032 -573 4.6
H12 0.4091 0.0545 0.0353 0.4183 0.0501 0.0315 924 -204 -1335 7.2
H13 0.4306 0.0744 -0.1458 0.4293 0.0664 -0.1450 965 910 -1571 -4.9
H14 0.2185 0.0825 0.1177 0.2158 0.0784 0.1236 2756 734 5083 9.8
H15 -0.0050 0.1508 -0.0531 -0.0037 0.1570 -0.0493 534 -15 864 1.9
H16 0.0134 0.1527 0.1287 -0.0016 0.1566 0.1285 -1677 1734 1551 15.8
H17 -0.0382 -0.0875 -0.0467 -0.0398 -0.0830 -0.0531 -354 1242 558 1.3
H18 0.0649 -0.1505 0.1548 0.0658 -0.1446 0.1508 4240 -1537 -666 -1.3
H19 -0.0940 -0.1796 0.1573 -0.0903 -0.1858 0.1669 -426 -1717 884 8.8
H20 -0.2566 0.0637 0.1250 -0.2407 0.0583 0.1297 1611 -1838 -2209 12.6
H21 -0.4095 -0.1004 0.0249 -0.4017 -0.1043 0.0294 1761 535 -457 4.8
H22 -0.2717 -0.1864 -0.0541 -0.2650 -0.1832 -0.0617 -304 112 -741 2.0
H23 -0.1978 0.0277 -0.1730 -0.2155 0.0323 -0.1776 -1120 -119 -582 11.0
H24 -0.3611 0.1147 -0.1031 -0.3520 0.1131 -0.0878 2467 -1749 367 15.4

Sum of the work: 531.4 kJ/mol. Energy above the relaxed shape: 569.0 kJ/mol

# Nc1ccc(C[C@@](N)(O)CO)cc1

atom x y z x0 y0 z0 Fx Fy Fz work
N1 0.0990 -0.3354 -0.2760 0.0990 -0.3354 -0.2760 -17 -6 9 0.0
C2 0.0624 -0.2167 -0.2123 0.0624 -0.2167 -0.2123 -5 2 -1 0.0
C3 -0.0712 -0.1914 -0.1802 -0.0712 -0.1914 -0.1802 9 12 16 0.0
C4 -0.1064 -0.0765 -0.1107 -0.1064 -0.0765 -0.1107 -4 7 0 0.0
C5 -0.0105 0.0170 -0.0709 -0.0105 0.0170 -0.0709 -17 -6 6 0.0
C6 -0.0483 0.1380 0.0098 -0.0483 0.1380 0.0098 -18 6 -19 0.0
C7 -0.0417 0.1133 0.1610 -0.0417 0.1133 0.1610 -61 94 59 0.0
N8 -0.1415 0.0171 0.1995 -0.1415 0.0171 0.1995 -267 3584 2389 0.0
O9 0.0912 0.0760 0.1996 0.0912 0.0760 0.1996 -1 -31 -4 0.0
C10 -0.0676 0.2417 0.2385 -0.0676 0.2417 0.2385 27 15 -5 0.0
O11 0.0326 0.3384 0.2165 0.0326 0.3384 0.2165 12 0 1 0.0
C12 0.1224 -0.0085 -0.1052 0.1224 -0.0085 -0.1052 0 -2 6 0.0
C13 0.1588 -0.1234 -0.1742 0.1588 -0.1234 -0.1742 29 4 -12 0.0
H14 0.1855 -0.3301 -0.3270 0.1855 -0.3301 -0.3270 24 6 -13 0.0
H15 0.0262 -0.3767 -0.3319 0.0262 -0.3767 -0.3319 -7 1 0 0.0
H16 -0.1475 -0.2621 -0.2098 -0.1475 -0.2621 -0.2098 -14 -11 -5 0.0
H17 -0.2107 -0.0583 -0.0879 -0.2107 -0.0583 -0.0879 12 -11 3 0.0
H18 0.0185 0.2212 -0.0124 0.0185 0.2212 -0.0124 -7 -6 0 0.0
H19 -0.1501 0.1689 -0.0142 -0.1501 0.1689 -0.0142 17 1 1 0.0
H20 -0.1296 -0.0070 0.2971 -0.1296 -0.0070 0.2971 -33 89 8 0.0
H21 -0.1328 -0.0612 0.1499 -0.1319 -0.0680 0.1456 329 -3746 -2441 18.1
H22 0.1201 0.0051 0.1413 0.1201 0.0051 0.1413 11 9 6 0.0
H23 -0.0751 0.2162 0.3448 -0.0751 0.2162 0.3448 -2 -3 -11 0.0
H24 -0.1622 0.2847 0.2066 -0.1622 0.2847 0.2066 0 -5 -1 0.0
H25 0.1164 0.2932 0.2303 0.1164 0.2932 0.2303 -11 2 1 0.0
H26 0.1987 0.0637 -0.0788 0.1987 0.0637 -0.0788 4 0 1 0.0
H27 0.2627 -0.1406 -0.1993 0.2627 -0.1406 -0.1993 -9 -5 2 0.0

Sum of the work: 18.1 kJ/mol. Energy above the relaxed shape: 16.7 kJ/mol